Computed bond dissociation enthalpies (isolated molecules, 298.15 K, some bonds left out, machine-learned potential, ±2 kJ/mol)

**CSC1CCN(C#N)C1**

bond: radicals formed | bond dissociation enthalpy (kJ/mol)
C-N: CSC1CC[N]C1 + [C]#N | 451.5
C-H: CSC1[CH]CN(C#N)C1 + hydrogen atom, [H] | 407.0
C-H: [CH2]SC1CCN(C#N)C1 + hydrogen atom, [H] | 394.7
C-H: CSC1C[CH]N(C#N)C1 + hydrogen atom, [H] | 390.2
C-H: CS[C]1CCN(C#N)C1 + hydrogen atom, [H] | 388.0
C-H: CSC1[CH]N(C#N)CC1 + hydrogen atom, [H] | 380.7
C-S: methyl radical, [CH3] + N#CN1CCC([S])C1 | 312.5
C-S: C[S] + N#CN1C[CH]CC1 | 295.1

**CSC1CCN(C)C1**

C-H: CSC1[CH]CN(C)C1 + hydrogen atom, [H] | 405.8
C-H: [CH2]SC1CCN(C)C1 + hydrogen atom, [H] | 391.5
C-H: [CH2]N1CCC(SC)C1 + hydrogen atom, [H] | 389.1
C-H: CS[C]1CCN(C)C1 + hydrogen atom, [H] | 383.4
C-H: CSC1C[CH]N(C)C1 + hydrogen atom, [H] | 382.1
C-H: CSC1[CH]N(C)CC1 + hydrogen atom, [H] | 372.0
C-N: CSC1CC[N]C1 + methyl radical, [CH3] | 325.7
C-S: methyl radical, [CH3] + CN1CCC([S])C1 | 309.5
C-S: C[S] + CN1C[CH]CC1 | 297.0

**CSC1CCN(CN)C1**

N-H: CSC1CCN(C[NH])C1 + hydrogen atom, [H] | 424.1
C-H: CSC1[CH]CN(CN)C1 + hydrogen atom, [H] | 410.4
C-H: [CH2]SC1CCN(CN)C1 + hydrogen atom, [H] | 392.5
C-H: CSC1CCN([CH]N)C1 + hydrogen atom, [H] | 385.8
C-H: CS[C]1CCN(CN)C1 + hydrogen atom, [H] | 383.5
C-H: CSC1C[CH]N(CN)C1 + hydrogen atom, [H] | 381.8
C-H: CSC1[CH]N(CN)CC1 + hydrogen atom, [H] | 371.3
C-N: [CH2]N1CCC(SC)C1 + amino radical, [NH2] | 338.4
C-S: methyl radical, [CH3] + NCN1CCC([S])C1 | 311.0
C-N: CSC1CC[N]C1 + [CH2]N | 310.3
C-S: C[S] + NCN1C[CH]CC1 | 296.3

**CSC1CCN(CO)C1**

O-H: CSC1CCN(C[O])C1 + hydrogen atom, [H] | 440.5
C-H: CSC1[CH]CN(CO)C1 + hydrogen atom, [H] | 405.2
C-H: CSC1CCN([CH]O)C1 + hydrogen atom, [H] | 392.5
C-H: [CH2]SC1CCN(CO)C1 + hydrogen atom, [H] | 391.7
C-H: CS[C]1CCN(CO)C1 + hydrogen atom, [H] | 382.4
C-H: CSC1C[CH]N(CO)C1 + hydrogen atom, [H] | 381.7
C-O: [CH2]N1CCC(SC)C1 + hydroxyl radical, [OH] | 377.8
C-H: CSC1[CH]N(CO)CC1 + hydrogen atom, [H] | 375.7
C-N: CSC1CC[N]C1 + [CH2]O | 331.9
C-S: methyl radical, [CH3] + OCN1CCC([S])C1 | 310.7
C-S: C[S] + OCN1C[CH]CC1 | 295.9

**CSC1CCN(F)C1**

C-H: CSC1[CH]CN(F)C1 + hydrogen atom, [H] | 411.5
C-H: [CH2]SC1CCN(F)C1 + hydrogen atom, [H] | 392.9
C-H: CS[C]1CCN(F)C1 + hydrogen atom, [H] | 385.2
C-S: methyl radical, [CH3] + FN1CCC([S])C1 | 311.3
C-S: C[S] + FN1C[CH]CC1 | 296.9
F-N: CSC1CC[N]C1 + fluorine atom, [F] | 290.9

**CSC1CCN(N)C1**

C-H: CSC1[CH]CN(N)C1 + hydrogen atom, [H] | 405.7
C-H: [CH2]SC1CCN(N)C1 + hydrogen atom, [H] | 392.7
C-H: CSC1C[CH]N(N)C1 + hydrogen atom, [H] | 386.0
C-H: CS[C]1CCN(N)C1 + hydrogen atom, [H] | 382.1
C-H: CSC1[CH]N(N)CC1 + hydrogen atom, [H] | 375.3
N-H: CSC1CCN([NH])C1 + hydrogen atom, [H] | 338.4
C-S: methyl radical, [CH3] + NN1CCC([S])C1 | 310.7
C-S: C[S] + NN1C[CH]CC1 | 296.6
N-N: CSC1CC[N]C1 + amino radical, [NH2] | 254.9